## Acidities of CS(=O)(=O)CC(=O)Nc1cccc(Cl)c1 (computed, gas phase, 298.15 K, from a machine-learned potential, ±3 kJ/mol)

| ion formed | atom | deprotonation enthalpy (kJ/mol) |
| --- | --- | --- |
| CS(=O)(=O)CC(=O)[N-]c1cccc(Cl)c1 | N | 1391 |
| CS(=O)(=O)[CH-]C(=O)Nc1cccc(Cl)c1 | C | 1396 |
| [CH2-]S(=O)(=O)CC(=O)Nc1cccc(Cl)c1 | C | 1466 |